Conformers (calculated, gas phase, atoms numbered as in the SMILES, hydrogens last, from a machine-learned potential, ±0.4 kJ/mol)

FC(F)(F)Oc1ncno1

conformer	shape	relative energy (kJ/mol)
1	F1-C2-O5-C6 -61°; C2-O5-C6-N7 0°	0.00
2	F1-C2-O5-C6 180°; C2-O5-C6-N7 -180°	6.89

FC(F)(F)Oc1nn[nH]n1

conformer	shape	relative energy (kJ/mol)
1	F1-C2-O5-C6 -61°; C2-O5-C6-N7 180°	0.00
2	F1-C2-O5-C6 -61°; C2-O5-C6-N7 0°	0.10

FC(F)(F)Oc1nnc(Oc2ccno2)[nH]1

conformer	shape	relative energy (kJ/mol)
1	F1-C2-O5-C6 179°; C2-O5-C6-N7 5°; N8-C9-O10-C11 -2°; C9-O10-C11-C12 2°	0.00
2	F1-C2-O5-C6 65°; C2-O5-C6-N7 108°; N8-C9-O10-C11 -2°; C9-O10-C11-C12 1°	2.41